## Calculated electron affinities of radicals (isolated molecules, 298.15 K, from a machine-learned potential, ±0.5 kcal/mol)

{"radical": "CC(=O)[CH]NS(C)(=O)=O", "anion": "CC(=O)[CH-]NS(C)(=O)=O", "electron_affinity_kcal_per_mol": 52.2}
{"radical": "[CH2]S(=O)(=O)NCC(C)=O", "anion": "[CH2-]S(=O)(=O)NCC(C)=O", "electron_affinity_kcal_per_mol": 55.3}
{"radical": "[CH2]C(=O)CNS(C)(=O)=O", "anion": "[CH2-]C(=O)CNS(C)(=O)=O", "electron_affinity_kcal_per_mol": 63.3}
{"radical": "CC(=O)C[N]S(C)(=O)=O", "anion": "CC(=O)C[N-]S(C)(=O)=O", "electron_affinity_kcal_per_mol": 77.9}